**Isomers of C3H6O2S, computed (isolated molecules, 298.15 K, ±0.7 kJ/mol)**

{"isomer": "O[C@@H](S)[C@@H]1CO1", "relative_enthalpy_kj_per_mol": 0}
{"isomer": "O[C@@H](S)[C@H]1CO1", "relative_enthalpy_kj_per_mol": 2}